**Enthalpies of homolysis of COC(=O)c1c[nH]c2cc(F)ccc12, calculated (isolated molecules, 298.15 K, ±2 kJ/mol)**

bond	radicals formed	enthalpy of homolysis (kJ/mol)
C-O	[CH3] (methyl radical) + [O]C(=O)c1c[nH]c2cc(F)ccc12	367.6
N-H	COC(=O)C1=C[N]c2cc(F)ccc21 + [H] (hydrogen atom)	391.1
C-H	[CH2]OC(=O)c1c[nH]c2cc(F)ccc12 + [H] (hydrogen atom)	413.8
C-O	C[O] (methoxy radical) + O=[C]c1c[nH]c2cc(F)ccc12	417.2
C-H	COC(=O)c1c[nH]c2cc(F)c[c]c12 + [H] (hydrogen atom)	480.4
C-H	COC(=O)c1c[nH]c2cc(F)[c]cc12 + [H] (hydrogen atom)	482.7
C-H	COC(=O)c1c[nH]c2[c]c(F)ccc12 + [H] (hydrogen atom)	487.1
C-C	CO[C]=O + Fc1ccc2[c]c[nH]c2c1	491.0
C-H	COC(=O)c1[c][nH]c2cc(F)ccc12 + [H] (hydrogen atom)	503.9
C-F	COC(=O)c1c[nH]c2c[c]ccc12 + [F] (fluorine atom)	528.7